Conformers of CNc1cccn1C(C)(C)C/N=N/[C@@H]1CCC[C@H]2CCCNC[C@H]21, computed (gas phase, atoms numbered as in the SMILES, hydrogens last, ±0.4 kJ/mol)

| conformer | shape | energy above the lowest (kJ/mol) |
| --- | --- | --- |
| 1 | C1-N2-C3-C4 13°; C6-N7-C8-C9 9°; N7-C8-C11-N12 -48°; C8-C11-N12-N13 110°; N12-N13-C14-C15 -13°; N13 on C14 axial; C19 on C18 equatorial; C23 on C24 axial; hydrogen bond N2-H···N13 2.30 Å | 0.00 |
| 2 | C1-N2-C3-C4 63°; C6-N7-C8-C9 113°; N7-C8-C11-N12 40°; C8-C11-N12-N13 98°; N12-N13-C14-C15 128°; N13 on C14 axial; C19 on C18 equatorial; C23 on C24 axial | 0.29 |
| 3 | C1-N2-C3-C4 11°; C6-N7-C8-C9 11°; N7-C8-C11-N12 -47°; C8-C11-N12-N13 113°; N12-N13-C14-C15 -12°; N13 on C14 axial; C19 on C18 equatorial; C23 on C24 axial; hydrogen bond N2-H···N13 2.27 Å | 3.23 |
| 4 | C1-N2-C3-C4 62°; C6-N7-C8-C9 -2°; N7-C8-C11-N12 -52°; C8-C11-N12-N13 -108°; N12-N13-C14-C15 -102°; N13 on C14 axial; C19 on C18 equatorial; C23 on C24 axial | 11.28 |
| 5 | C1-N2-C3-C4 3°; C6-N7-C8-C9 129°; N7-C8-C11-N12 -174°; C8-C11-N12-N13 122°; N12-N13-C14-C15 -119°; N13 on C14 axial; C19 on C18 equatorial; C23 on C24 axial | 12.20 |